## Proton affinities of N#Cc1cnc2ccc(N=CN3CC(CO)C3)cc2c1, calculated (gas phase, 298.15 K, ±3 kJ/mol)

| ion formed | atom | proton affinity (kJ/mol) |
| --- | --- | --- |
| N#Cc1cnc2ccc([NH+]=CN3CC(CO)C3)cc2c1 | N | 981.2 |
| N#Cc1c[nH+]c2ccc(N=CN3CC(CO)C3)cc2c1 | N | 946.5 |
| [NH+]#Cc1cnc2ccc(N=CN3CC(CO)C3)cc2c1 | N | 835.5 |